Heats of reaction (computed, gas phase, 298.15 K, ±1.7 to 4 kJ/mol):

reaction,ΔH (kJ/mol),Gibbs energy of reaction (kJ/mol)
C#N + CC1CCCC(C(N)=O)C1 -> N#CC1CCCC(C(N)=O)C1 + C,-42,-39
N#CC1(Cl)CCCC(C(N)=O)C1 + Cl -> N#CC1CCCC(C(N)=O)C1 + ClCl,113,110
N#CC1CCCC(C(N)=O)C1Cl + Cl -> N#CC1CCCC(C(N)=O)C1 + ClCl,120,117
NC(=O)C1CCCC(C(N)=O)C1 -> N#CC1CCCC(C(N)=O)C1 + O,69,21
ClCc1nc(Br)cs1 + Cl -> Cc1nc(Br)cs1 + ClCl,103,99
Cc1nc(Br)c([N+](=O)[O-])s1 + O -> Cc1nc(Br)cs1 + O[N+](=O)[O-],88,82
Cc1nc(Cl)cs1 + Br -> Cc1nc(Br)cs1 + Cl,-4,-4
Cc1nc(Br)c(Cl)s1 + Cl -> Cc1nc(Br)cs1 + ClCl,100,98
C#N + Cc1nc([N+](=O)[O-])cs1 -> N#Cc1nc([N+](=O)[O-])cs1 + C,7,12
NC(=O)c1nc([N+](=O)[O-])cs1 -> N#Cc1nc([N+](=O)[O-])cs1 + O,119,71
N#Cc1nc([N+](=O)[O-])c([N+](=O)[O-])s1 + O -> N#Cc1nc([N+](=O)[O-])cs1 + O[N+](=O)[O-],52,47
N#Cc1nc(N)cs1 + 2 O -> N#Cc1nc([N+](=O)[O-])cs1 + 3 [H][H],496,482
CSCNCSCCl + Cl -> CSCNCSC + ClCl,116,112
CSCNCS(C)=O + O -> CSCNCSC + OO,216,210
CSCNC(Cl)SC + Cl -> CSCNCSC + ClCl,136,133
Cc1onc(S(C)(=O)=O)c1[N+](=O)[O-] + O -> Cc1cc(S(C)(=O)=O)no1 + O[N+](=O)[O-],84,77
CS(=O)(=O)c1cc(CCl)on1 + Cl -> Cc1cc(S(C)(=O)=O)no1 + ClCl,96,93
Cc1cc(S(=O)(=O)CCl)no1 + Cl -> Cc1cc(S(C)(=O)=O)no1 + ClCl,92,89
N=COC(CCCl)c1ccco1 -> C=CC(OC=N)c1ccco1 + Cl,69,25
C=CC(OC=N)c1occc1[N+](=O)[O-] + O -> C=CC(OC=N)c1ccco1 + O[N+](=O)[O-],116,109
N=COC(CCO)c1ccco1 -> C=CC(OC=N)c1ccco1 + O,40,-8
C=CC(OC=N)c1occc1Cl + Cl -> C=CC(OC=N)c1ccco1 + ClCl,110,108
C=CCC1CCCC1(O)Cc1ccccc1 -> C=CCC1CCC=C1Cc1ccccc1 + O,41,-7
CC(Br)CC1CCC=C1Cc1ccccc1 -> C=CCC1CCC=C1Cc1ccccc1 + Br,82,35
C=CCC1CCC=C1Cc1ccc([N+](=O)[O-])cc1 + O -> C=CCC1CCC=C1Cc1ccccc1 + O[N+](=O)[O-],129,122
C=CCC1CCC(Cl)C1Cc1ccccc1 -> C=CCC1CCC=C1Cc1ccccc1 + Cl,55,8
C=CCOc1cc(Cl)ccc1Cl + Cl -> C=CCOc1cccc(Cl)c1 + ClCl,115,113
CC(Cl)COc1cccc(Cl)c1 -> C=CCOc1cccc(Cl)c1 + Cl,76,31
ClCCCOc1cccc(Cl)c1 -> C=CCOc1cccc(Cl)c1 + Cl,70,23
CC(Br)COc1cccc(Cl)c1 -> C=CCOc1cccc(Cl)c1 + Br,84,38
CC(=O)CF + [H][H] -> CC(O)CF,-72,-32
CCF + CCO -> CC(O)CF + C,-29,-19
CC(O)(Cl)CF + Cl -> CC(O)CF + ClCl,140,136
C=CCF + O -> CC(O)CF,-60,-14
CC(N)=O + COCNC(C)=O -> COCNC(=O)CC(N)=O + C,-18,1
COCN + NC(=O)CC(=O)O -> COCNC(=O)CC(N)=O + O,-25,-17
COCNC(=O)CC(=O)O + N -> COCNC(=O)CC(N)=O + O,-12,-11
CCC(=O)NCOC + NC=O -> COCNC(=O)CC(N)=O + C,-42,-29
C=NOC(=O)C(Cl)Br + Cl -> C=NOC(=O)CBr + ClCl,96,96
C=NOC(C)=O + CBr -> C=NOC(=O)CBr + C,7,13
C=NOC=O + CCBr -> C=NOC(=O)CBr + C,-10,-2
C=NOC(=O)CN + Br -> C=NOC(=O)CBr + N,0,-2